**Enthalpies of isomers (computed, gas phase, 298.15 K)**

C5H6N2O (±0.18 kcal/mol):

isomer: relative enthalpy (kcal/mol)
CO/N=C/C=C/C#N: 0.2
CO/N=C\C=C\C#N: 1.5
CO/N=C\C=C/C#N: 1.4
CO/N=C/C=C\C#N: 0.0

C9H5ClF3N (±0.6 kcal/mol):

FC(F)(F)c1ccc2c(Cl)c[nH]c2c1: 2.6
FC(F)(F)c1c[nH]c2cc(Cl)ccc12: 0.0
FC(F)(F)c1cc2cccc(Cl)c2[nH]1: 2.1
FC(F)(F)c1cccc2cc(Cl)[nH]c12: 2.5

C14H25N3O2S (±0.9 kcal/mol):

CC(C)(C)[C@H]1CNN[C@@H](S[C@H]2CO[C@H]2C#N)C[C@@H]1CO: 37.3
CN(C)[C@]1(C#N)C[C@@H](S[C@H]2CC[C@H](CCO)OC2)CN1: 0.0